# Isomers (calculated, isolated molecules, 298.15 K)

## C7H12S (±0.8 kJ/mol)

isomer: relative enthalpy (kJ/mol)
CS[C@H]1C[C@@H]1C1CC1: 0
CS[C@H]1C[C@H]1C1CC1: 2

## C5H9NOS (±0.8 kJ/mol)

NCC(=O)/C=C/CS: 0
NCC(=O)/C=C\CS: 4

## C5H10O3S (±0.8 kJ/mol)

CO[C@H]1C[C@@H]1S(C)(=O)=O: 0
CO[C@H]1C[C@H]1S(C)(=O)=O: 11

## C15H22N8O (±4 kJ/mol)

C=C[C@]1(C#N)CC[C@@H](N(C)c2ncncn2)C[C@@]1(NCN)C(N)=O: 0
C[C@H](CCc1nccnn1)O[C@H]1[C@H]2N[C@H]2C[C@]1(C)Cc1nnn[nH]1: 305
CC(=O)[C@H]1NC[C@@](C#CN2CCCCCC2)(/N=C/n2cnnn2)N1: 411

## C8H9NO2 (±0.9 kJ/mol)

C(=N\C[C@H]1CO1)/c1ccco1: 0
C(=N/C[C@H]1CO1)/c1ccco1: 11

## C14H25N3O3 (±4 kJ/mol)

CC(=O)N[C@H]1CC[C@H](OC(=O)[C@H]2CCCNC2)CCN1: 0
CO[C@]1(C(=O)O)CCN[C@@H]2[C@H]3CCCCN[C@H]3N[C@H]2C1: 98
COCC[C@]1(OCc2ncn(C)n2)C[C@H](C(C)C)CO1: 168
CCO[C@H]1[C@H](C)N[C@](/C=N/C2CCC2)(OC)[C@@H]1C(N)=O: 188
CO/C=C/[C@]12NCCCO[C@H]1N[C@]1(O)CCNCC[C@@H]21: 225
CO[C@]12CN[C@H](N(C)C)C[C@@H]1CC[C@@H](/C(C=O)=N\O)C2: 292